Heats of reaction, computed (isolated molecules, 298.15 K, ±0.02 to 0.04 eV):

reaction: type; ΔH (eV)
CC(=O)OCC(=O)NCBr + methane, C -> ethane, CC + O=COCC(=O)NCBr: exchange of groups with methane; 0.456
CC(=O)OCC(=O)NCBr + hydrogen chloride, Cl -> CC(=O)OCC(=O)NCCl + hydrogen bromide, Br: exchange of bromine for chlorine; 0.098
CC(=O)OCC(=O)NCBr + chlorine, ClCl -> CC(=O)OC(Cl)C(=O)NCBr + hydrogen chloride, Cl: chlorination of a saturated carbon; -1.122
CC(=O)OCC(=O)NCBr + ammonia, N -> CC(=O)OCC(=O)NCN + hydrogen bromide, Br: exchange of bromine for amino; 0.061
CC(=O)OCC(=O)NCBr + chlorine, ClCl -> CC(=O)OCC(=O)NC(Cl)Br + hydrogen chloride, Cl: chlorination of a saturated carbon; -1.069
CC(=O)OCC(=O)NCBr + water, O -> acetic acid, CC(=O)O + O=C(CO)NCBr: hydrolysis of the C(=O)-O bond; 0.094
CC(=O)OCC(=O)NCBr + water, O -> CC(=O)OCC(=O)O + NCBr: hydrolysis of the C(=O)-N bond; 0.127
CN(CC(C)(C)C)C(=O)Cc1ccccc1 + nitric acid, O[N+](=O)[O-] -> CN(CC(C)(C)C)C(=O)Cc1ccccc1[N+](=O)[O-] + water, O: nitration of the aromatic ring with nitric acid; -1.284
CN(CC(C)(C)C)C(=O)Cc1ccccc1 + chlorine, ClCl -> CN(CC(C)(C)C)C(=O)Cc1ccccc1Cl + hydrogen chloride, Cl: chlorination of the aromatic ring; -1.278
CN(CC(C)(C)C)C(=O)Cc1ccccc1 + chlorine, ClCl -> CN(CC(C)(C)C)C(=O)Cc1cccc(Cl)c1 + hydrogen chloride, Cl: chlorination of the aromatic ring; -1.280
CN(CC(C)(C)C)C(=O)Cc1ccccc1 + chlorine, ClCl -> CC(C)(C)CN(CCl)C(=O)Cc1ccccc1 + hydrogen chloride, Cl: chlorination of a saturated carbon; -1.390
CN(CC(C)(C)C)C(=O)Cc1ccccc1 + water, O -> CNCC(C)(C)C + carboxymethylbenzene, O=C(O)Cc1ccccc1: hydrolysis of the C(=O)-N bond; 0.327
CN(CC(C)(C)C)C(=O)Cc1ccccc1 + nitric acid, O[N+](=O)[O-] -> CN(CC(C)(C)C)C(=O)Cc1ccc([N+](=O)[O-])cc1 + water, O: nitration of the aromatic ring with nitric acid; -1.332
CN(CC(C)(C)C)C(=O)Cc1ccccc1 + methane, C -> ethane, CC + CC(C)CN(C)C(=O)Cc1ccccc1: exchange of groups with methane; 0.175
CN(CC(C)(C)C)C(=O)Cc1ccccc1 + chlorine, ClCl -> CN(C(=O)Cc1ccccc1)C(Cl)C(C)(C)C + hydrogen chloride, Cl: chlorination of a saturated carbon; -1.342
N#CC1CC(C=O)CCC1=O + methane, C -> hydrogen cyanide, C#N + CC1CC(C=O)CCC1=O: exchange of groups with methane; 0.247
N#CC1CC(C=O)CCC1=O + hydrogen, [H][H] -> N#CC1CC(C=O)CCC1O: hydrogenation of the C=O bond; -0.825
N#CC1CC(C=O)CCC1=O + water, O -> N#CC1CC(C(O)O)CCC1=O: hydration of the carbonyl group; -0.360
N#CC1CC(C=O)CCC1=O + methane, C -> formaldehyde, C=O + CC1CCC(=O)C(C#N)C1: exchange of groups with methane; 0.378
N#CC1CC(C=O)CCC1=O + hydrogen cyanide, C#N -> N#CC1CC(C(O)C#N)CCC1=O: addition of hydrogen cyanide to the carbonyl group; -0.586
N#CC1CC(C=O)CCC1=O + hydroxylamine, NO -> N#CC1CC(C=O)CCC1=NO + water, O: oxime formation; -0.537
N#CC1CC(C=O)CCC1=O + water, O -> NC(=O)C1CC(C=O)CCC1=O: addition of water to the C≡N bond; -0.927
N#CC1CC(C=O)CCC1=O + hydrogen cyanide, C#N -> N#CC1CC(C=O)CCC1(O)C#N: addition of hydrogen cyanide to the carbonyl group; -0.565
CC1COC(C)C1 + chlorine, ClCl -> CC1COC(CCl)C1 + hydrogen chloride, Cl: chlorination of a saturated carbon; -1.238
CC1COC(C)C1 + chlorine, ClCl -> CC1COC(C)(Cl)C1 + hydrogen chloride, Cl: chlorination of a saturated carbon; -1.595
CSC1CCC([SiH3])CC1 + chlorine, ClCl -> CSC1CCC([SiH3])CC1Cl + hydrogen chloride, Cl: chlorination of a saturated carbon; -1.359
CSC1CCC([SiH3])CC1 + hydrogen peroxide, OO -> CS(=O)C1CCC([SiH3])CC1 + water, O: oxidation of the sulfur atom with hydrogen peroxide; -2.268
CSC1CCC([SiH3])CC1 + chlorine, ClCl -> CSC1CCC([SiH3])(Cl)CC1 + hydrogen chloride, Cl: chlorination of a saturated carbon; -1.363
O=C=C(F)CCCl + methane, C -> CCC(F)=C=O + chloromethane, CCl: exchange of groups with methane; 0.159
O=C=C(F)CCCl + chlorine, ClCl -> O=C=C(F)C(Cl)CCl + hydrogen chloride, Cl: chlorination of a saturated carbon; -1.198
O=C=C(F)CCCl + water, O -> O=C=C(F)CCO + hydrogen chloride, Cl: exchange of chlorine for hydroxyl; 0.217
O=C=C(F)CCCl -> C=CC(F)=C=O + hydrogen chloride, Cl: loss of hydrogen chloride; 0.476
O=C=C(F)CCCl + chlorine, ClCl -> O=C=C(F)CC(Cl)Cl + hydrogen chloride, Cl: chlorination of a saturated carbon; -1.160
O=C=C(F)CCCl + methane, C -> CCCCl + O=C=CF: exchange of groups with methane; 0.263